# Effects of one substituent, calculated (isolated molecules, 298.15 K, machine-learned potential, ±0.02 eV)

## Bond dissociation enthalpy

substituent      molecule                     product                               bond dissociation enthalpy (eV)
4-methylphenyl   Cc1ccc(C(N)(O)CC(N)=O)cc1    Cc1ccc(C([NH])(O)CC(N)=O)cc1 + [H]    4.457
4-methoxyphenyl  COc1ccc(C(N)(O)CC(N)=O)cc1   COc1ccc(C([NH])(O)CC(N)=O)cc1 + [H]   4.454
acetoxy          CC(=O)OC(N)(O)CC(N)=O        CC(=O)OC([NH])(O)CC(N)=O + [H]        4.569
4-cyanophenyl    N#Cc1ccc(C(N)(O)CC(N)=O)cc1  N#Cc1ccc(C([NH])(O)CC(N)=O)cc1 + [H]  4.486
4-fluorophenyl   NC(=O)CC(N)(O)c1ccc(F)cc1    [NH]C(O)(CC(N)=O)c1ccc(F)cc1 + [H]    4.468

## Deprotonation enthalpy

substituent      molecule          product               deprotonation enthalpy (eV)
methoxycarbonyl  C#CCC(N)CC(=O)OC  C#CCC(N)[CH-]C(=O)OC  15.855
carbamoyl        C#CCC(N)CC(N)=O   C#CCC(N)[CH-]C(N)=O   16.006
acetyl           C#CCC(N)CC(C)=O   C#CCC(N)[CH-]C(C)=O   15.612
formyl           C#CCC(N)CC=O      C#CCC(N)[CH-]C=O      15.502
cyano            C#CCC(N)CC#N      C#CCC(N)[CH-]C#N      15.923

## Loss of water

substituent        molecule                  product                       reaction enthalpy (eV)
H                  OCCCc1cccs1               C=CCc1cccs1 + O               0.410
isopropyl          CC(C)C(CO)Cc1cccs1        C=C(Cc1cccs1)C(C)C + O        0.274
4-methylphenyl     Cc1ccc(C(CO)Cc2cccs2)cc1  C=C(Cc1cccs1)c1ccc(C)cc1 + O  0.306
dimethylphosphino  CP(C)C(CO)Cc1cccs1        C=C(Cc1cccs1)P(C)C + O        0.308
acetyl             CC(=O)C(CO)Cc1cccs1       C=C(Cc1cccs1)C(C)=O + O       0.356